Enthalpies of isomers, calculated (isolated molecules, 298.15 K, ±0.3 kcal/mol)

C7H9NO2

isomer	ΔH relative to the lowest isomer listed (kcal/mol)
C=CC[C@H]1NC(=O)[C@@H]1C=O	0.0
C=CC[C@H]1NC(=O)[C@H]1C=O	1.7

C18H25N3OS

isomer	ΔH relative to the lowest isomer listed (kcal/mol)
O=C(Cc1cccnn1)[C@]12CCC[C@H]3CNCC[C@@]31CCSC2	0.0
O=C(Cc1cccnn1)[C@]12CCC[C@H]3CNCC[C@]31CCSC2	0.3
O=C(Cc1cccnn1)[C@]12CCC[C@@H]3CNCC[C@]31CCSC2	13.0
O=C(Cc1cccnn1)[C@]12CCC[C@@H]3CNCC[C@@]31CCSC2	1.8